## Conformers, calculated (isolated molecules, atoms numbered as in the SMILES, hydrogens last, ±0.4 kJ/mol)

### CCO[C@@]1(C#Cc2cc([N+](=O)[O-])[nH]n2)CCCCCCO1

conformer,shape,ΔE (kJ/mol)
1,C1-C2-O3-C4 -180°; C2-O3-C4-C5 59°; C8-C9-N10-O11 0°,0.00
2,C1-C2-O3-C4 -171°; C2-O3-C4-C5 63°; C8-C9-N10-O11 180°,11.35
3,C1-C2-O3-C4 108°; C2-O3-C4-C5 62°; C8-C9-N10-O11 0°,11.84
4,C1-C2-O3-C4 67°; C2-O3-C4-C5 38°; C8-C9-N10-O11 0°,16.63

### CCO[C@@]1(C#N)[C@@H](/C=N\O)[C@@H]1COC1CCNCC1

conformer,shape,ΔE (kJ/mol)
1,C1-C2-O3-C4 -179°; C2-O3-C4-C5 -63°; C4-C7-C8-N9 -145°; C8-N9-O10-H27 -180°; C7-C11-C12-O13 -143°; O13 on C14 axial,0.00
2,C1-C2-O3-C4 -63°; C2-O3-C4-C5 86°; C4-C7-C8-N9 -168°; C8-N9-O10-H27 178°; C7-C11-C12-O13 -146°; O13 on C14 axial,1.81
3,C1-C2-O3-C4 178°; C2-O3-C4-C5 67°; C4-C7-C8-N9 -176°; C8-N9-O10-H27 177°; C7-C11-C12-O13 54°; O13 on C14 axial,5.29
4,C1-C2-O3-C4 -63°; C2-O3-C4-C5 -48°; C4-C7-C8-N9 -147°; C8-N9-O10-H27 -178°; C7-C11-C12-O13 77°; O13 on C14 axial,5.44
5,C1-C2-O3-C4 -175°; C2-O3-C4-C5 -63°; C4-C7-C8-N9 -146°; C8-N9-O10-H27 -179°; C7-C11-C12-O13 -171°,18.19